Conformers, computed (gas phase, atoms numbered as in the SMILES, hydrogens last, ±0.4 kJ/mol):

**c1nc2cc(C[C@@H]3CCSCS3)ncc2[nH]1**

| conformer | shape | energy above the lowest (kJ/mol) |
| --- | --- | --- |
| 1 | C4-C5-C6-C7 -84°; C5-C6-C7-C8 -57°; C6 on C7 axial | 0.00 |
| 2 | C4-C5-C6-C7 -119°; C5-C6-C7-C8 -167°; C6 on C7 axial | 0.52 |
| 3 | C4-C5-C6-C7 72°; C5-C6-C7-C8 -180°; C6 on C7 axial | 4.68 |
| 4 | C4-C5-C6-C7 90°; C5-C6-C7-C8 69°; C6 on C7 axial | 8.30 |
| 5 | C4-C5-C6-C7 94°; C5-C6-C7-C8 67° | 10.49 |

**c1nc2cc(CC[C@@H]3COCN3)ccc2o1**

| conformer | shape | energy above the lowest (kJ/mol) |
| --- | --- | --- |
| 1 | C4-C5-C6-C7 -101°; C5-C6-C7-C8 60°; C6-C7-C8-C9 180° | 0.00 |
| 2 | C4-C5-C6-C7 80°; C5-C6-C7-C8 61°; C6-C7-C8-C9 -180° | 0.10 |
| 3 | C4-C5-C6-C7 -95°; C5-C6-C7-C8 62°; C6-C7-C8-C9 178° | 0.37 |
| 4 | C4-C5-C6-C7 78°; C5-C6-C7-C8 61°; C6-C7-C8-C9 180° | 0.45 |
| 5 | C4-C5-C6-C7 111°; C5-C6-C7-C8 -59°; C6-C7-C8-C9 -62° | 3.29 |

**c1nc2cc(COc3c[nH]nn3)ccc2s1**

| conformer | shape | energy above the lowest (kJ/mol) |
| --- | --- | --- |
| 1 | C4-C5-C6-O7 -68°; C5-C6-O7-C8 -73°; C6-O7-C8-C9 167° | 0.00 |
| 2 | C4-C5-C6-O7 77°; C5-C6-O7-C8 78°; C6-O7-C8-C9 -171° | 0.05 |
| 3 | C4-C5-C6-O7 -116°; C5-C6-O7-C8 72°; C6-O7-C8-C9 -161° | 0.73 |
| 4 | C4-C5-C6-O7 -116°; C5-C6-O7-C8 -178°; C6-O7-C8-C9 -179° | 2.32 |

**c1nc2cc(CSc3cn[nH]c3)ccc2[nH]1**

| conformer | shape | energy above the lowest (kJ/mol) |
| --- | --- | --- |
| 1 | C4-C5-C6-S7 98°; C5-C6-S7-C8 -62°; C6-S7-C8-C9 -91° | 0.00 |
| 2 | C4-C5-C6-S7 76°; C5-C6-S7-C8 57°; C6-S7-C8-C9 89° | 1.95 |
| 3 | C4-C5-C6-S7 107°; C5-C6-S7-C8 -54°; C6-S7-C8-C9 85° | 2.40 |
| 4 | C4-C5-C6-S7 -78°; C5-C6-S7-C8 -56°; C6-S7-C8-C9 85° | 3.87 |

**c1nc2cc(NC[C@@]34CCSCCC[C@@H]3CCCN4)ccc2[nH]1**

| conformer | shape | energy above the lowest (kJ/mol) |
| --- | --- | --- |
| 1 | C4-C5-N6-C7 15°; C5-N6-C7-C8 176°; N6-C7-C8-C9 58°; C7 on C8 equatorial; C9 on C8 axial; C14 on C15 equatorial | 0.00 |
| 2 | C4-C5-N6-C7 19°; C5-N6-C7-C8 170°; N6-C7-C8-C9 60°; C7 on C8 equatorial; C9 on C8 axial; C14 on C15 equatorial | 0.03 |
| 3 | C4-C5-N6-C7 -153°; C5-N6-C7-C8 166°; N6-C7-C8-C9 60°; C7 on C8 axial; C9 on C8 equatorial; C14 on C15 axial; hydrogen bond N6-H···N19 2.24 Å | 6.90 |
| 4 | C4-C5-N6-C7 -136°; C5-N6-C7-C8 76°; N6-C7-C8-C9 161°; C7 on C8 equatorial; C9 on C8 axial; C14 on C15 equatorial | 17.34 |
| 5 | C4-C5-N6-C7 -155°; C5-N6-C7-C8 172°; N6-C7-C8-C9 59°; C7 on C8 equatorial; C9 on C8 axial; C14 on C15 equatorial | 21.24 |

**c1nc2cc(Nc3csnn3)ncc2s1**

| conformer | shape | energy above the lowest (kJ/mol) |
| --- | --- | --- |
| 1 | C4-C5-N6-C7 177°; C5-N6-C7-C8 1° | 0.00 |
| 2 | C4-C5-N6-C7 16°; C5-N6-C7-C8 13° | 7.81 |
| 3 | C4-C5-N6-C7 0°; C5-N6-C7-C8 180° | 10.35 |